Relaxed molecules: calculated positions (Å); atoms in the order of the SMILES, hydrogens last

## CCc1cnn[nH]1

14
CCc1cnn[nH]1
C -1.817 -0.442 0.212
C -0.766 0.644 0.436
C 0.598 0.228 0.010
C 1.756 -0.044 0.696
N 2.727 -0.409 -0.188
N 2.237 -0.378 -1.390
N 0.952 0.004 -1.277
H -1.877 -0.723 -0.840
H -1.572 -1.336 0.781
H -2.801 -0.094 0.520
H -0.721 0.905 1.492
H -1.053 1.553 -0.096
H 1.943 0.003 1.752
H 0.395 0.088 -2.108

Bonds of each atom but hydrogen, with their lengths:
C1: C2 1.528, H8 1.091, H9 1.088, H10 1.088
C2: C1 1.528, C3 1.488, H11 1.089, H12 1.092
C3: C2 1.488, C4 1.373, N7 1.353
C4: C3 1.373, N5 1.363, H13 1.073
N5: C4 1.363, N6 1.298
N6: N5 1.298, N7 1.345
N7: C3 1.353, N6 1.345, H14 1.004

## NC[C@H](N)c1ccccc1

22
NC[C@H](N)c1ccccc1
N -0.250 -0.777 -3.187
C 0.217 -0.783 -1.800
C -0.726 0.035 -0.923
N -0.825 1.381 -1.493
C -0.205 0.089 0.490
C -0.716 -0.773 1.458
C -0.204 -0.774 2.751
C 0.826 0.094 3.092
C 1.339 0.962 2.133
C 0.827 0.961 0.840
H 0.090 0.050 -3.658
H 0.129 -1.567 -3.690
H 1.227 -0.380 -1.683
H 0.222 -1.810 -1.437
H -1.693 -0.481 -0.913
H -1.374 1.972 -0.882
H -1.329 1.320 -2.369
H -1.523 -1.446 1.197
H -0.614 -1.447 3.491
H 1.226 0.098 4.097
H 2.139 1.642 2.393
H 1.220 1.638 0.095

Bonds of each atom but hydrogen, with their lengths:
N1: C2 1.464, H11 1.011, H12 1.010
C2: N1 1.464, C3 1.526, H13 1.094, H14 1.089
C3: C2 1.526, N4 1.465, C5 1.507, H15 1.096
N4: C3 1.465, H16 1.012, H17 1.012
C5: C3 1.507, C6 1.393, C10 1.396
C6: C5 1.393, C7 1.391, H18 1.083
C7: C6 1.391, C8 1.389, H19 1.081
C8: C7 1.389, C9 1.392, H20 1.082
C9: C8 1.392, C10 1.391, H21 1.082
C10: C5 1.396, C9 1.391, H22 1.081

## CSCO/C=C\C(C)(C)C

26
CSCO/C=C\C(C)(C)C
C 0.515 1.920 -3.005
S 2.197 1.718 -2.393
C 1.900 2.155 -0.673
O 0.999 1.302 -0.002
C 1.477 0.039 0.215
C 0.745 -0.986 0.650
C -0.721 -1.096 0.983
C -1.546 0.119 0.563
C -0.855 -1.293 2.497
C -1.270 -2.338 0.274
H -0.164 1.273 -2.455
H 0.195 2.957 -2.920
H 0.519 1.631 -4.053
H 1.464 3.149 -0.611
H 2.879 2.154 -0.188
H 2.536 -0.087 0.022
H 1.315 -1.895 0.805
H -2.595 -0.062 0.802
H -1.223 1.019 1.078
H -1.466 0.297 -0.508
H -0.480 -0.421 3.033
H -1.902 -1.441 2.770
H -0.291 -2.165 2.828
H -2.322 -2.487 0.527
H -1.188 -2.233 -0.809
H -0.721 -3.231 0.571

Bonds of each atom but hydrogen, with their lengths:
C1: S2 1.801, H11 1.087, H12 1.089, H13 1.087
S2: C1 1.801, C3 1.799
C3: S2 1.799, O4 1.411, H14 1.087, H15 1.093
O4: C3 1.411, C5 1.368
C5: O4 1.368, C6 1.333, H16 1.084
C6: C5 1.333, C7 1.507, H17 1.084
C7: C6 1.507, C8 1.527, C9 1.533, C10 1.532
C8: C7 1.527, H18 1.091, H19 1.086, H20 1.089
C9: C7 1.533, H21 1.090, H22 1.092, H23 1.090
C10: C7 1.532, H24 1.092, H25 1.091, H26 1.090

## NC[C@H](C=O)c1ccc(N)cc1

24
NC[C@H](C=O)c1ccc(N)cc1
N -2.255 3.000 -0.057
C -1.599 1.769 0.375
C -0.563 1.334 -0.654
C -1.197 1.003 -1.985
O -2.388 0.919 -2.176
C 0.240 0.136 -0.207
C 1.598 0.239 0.085
C 2.328 -0.860 0.517
C 1.713 -2.103 0.670
N 2.453 -3.224 1.045
C 0.353 -2.217 0.371
C -0.368 -1.113 -0.061
H -2.791 3.393 0.703
H -2.908 2.784 -0.799
H -1.080 1.963 1.314
H -2.292 0.940 0.548
H 0.123 2.168 -0.835
H -0.484 0.802 -2.804
H 2.095 1.195 -0.023
H 3.384 -0.757 0.733
H 3.283 -3.016 1.574
H 1.913 -3.952 1.484
H -0.138 -3.176 0.472
H -1.420 -1.227 -0.292

Bonds of each atom but hydrogen, with their lengths:
N1: C2 1.460, H13 1.010, H14 1.012
C2: N1 1.460, C3 1.524, H15 1.090, H16 1.094
C3: C2 1.524, C4 1.511, C6 1.510, H17 1.095
C4: C3 1.511, O5 1.209, H18 1.104
O5: C4 1.209
C6: C3 1.510, C7 1.393, C12 1.397
C7: C6 1.393, C8 1.388, H19 1.083
C8: C7 1.388, C9 1.395, H20 1.083
C9: C8 1.395, N10 1.395, C11 1.397
N10: C9 1.395, H21 1.006, H22 1.007
C11: C9 1.397, C12 1.388, H23 1.082
C12: C6 1.397, C11 1.388, H24 1.083